Calculated reaction energies (gas phase, 298.15 K, ±2 kJ/mol):

reaction	type	reaction enthalpy (kJ/mol)
C=CCS(=O)(=O)NC + hydrogen chloride (Cl) ⇌ CNS(=O)(=O)CCCCl	addition of hydrogen chloride to the C=C bond	-62
C=CCS(=O)(=O)NC + hydrogen ([H][H]) ⇌ CCCS(=O)(=O)NC	hydrogenation of the C=C bond	-126
C=CCS(=O)(=O)NC + hydrogen bromide (Br) ⇌ CNS(=O)(=O)CC(C)Br	addition of hydrogen bromide to the C=C bond	-73
C=CCS(=O)(=O)NC + water (O) ⇌ CNS(=O)(=O)CC(C)O	addition of water to the C=C bond	-57